Computed conformers (isolated molecules, atoms numbered as in the SMILES, hydrogens last, ±0.1 kcal/mol):

N[C@@](O)(CC(=O)O)c1ccc(Cl)cc1:

conformer: shape | energy above the lowest (kcal/mol)
1: H15-N1-C2-O3 -56°; N1-C2-O3-H17 -55°; N1-C2-C4-C5 -63°; C2-C4-C5-O6 38°; C4-C5-O7-H20 -178°; hydrogen bond N1-H···O6 2.13 Å | 0.00
2: H15-N1-C2-O3 -161°; N1-C2-O3-H17 33°; N1-C2-C4-C5 67°; C2-C4-C5-O6 -48°; C4-C5-O7-H20 179°; hydrogen bond N1-H···O6 2.14 Å | 0.25
3: H15-N1-C2-O3 65°; N1-C2-O3-H17 163°; N1-C2-C4-C5 171°; C2-C4-C5-O6 -126°; C4-C5-O7-H20 -178° | 0.94
4: H15-N1-C2-O3 -173°; N1-C2-O3-H17 59°; N1-C2-C4-C5 -44°; C2-C4-C5-O6 116°; C4-C5-O7-H20 177° | 1.44
5: H15-N1-C2-O3 75°; N1-C2-O3-H17 -173°; N1-C2-C4-C5 59°; C2-C4-C5-O6 144°; C4-C5-O7-H20 6°; hydrogen bond O7-H···N1 1.79 Å | 1.71

N[C@@](O)(CC(=O)O)c1ccc([N+](=O)[O-])cc1:

1: H17-N1-C2-O3 -57°; N1-C2-O3-H19 63°; N1-C2-C4-C5 -64°; C2-C4-C5-O6 -11°; C4-C5-O7-H22 178°; hydrogen bond O3-H···O6 2.08 Å | 0.00
2: H17-N1-C2-O3 -50°; N1-C2-O3-H19 164°; N1-C2-C4-C5 -177°; C2-C4-C5-O6 30°; C4-C5-O7-H22 -178°; hydrogen bond O3-H···O6 1.93 Å | 0.88
3: H17-N1-C2-O3 66°; N1-C2-O3-H19 -50°; N1-C2-C4-C5 -63°; C2-C4-C5-O6 36°; C4-C5-O7-H22 -177°; hydrogen bond N1-H···O6 2.12 Å | 2.75
4: H17-N1-C2-O3 77°; N1-C2-O3-H19 34°; N1-C2-C4-C5 66°; C2-C4-C5-O6 -44°; C4-C5-O7-H22 178°; hydrogen bond N1-H···O6 2.14 Å | 2.83
5: H17-N1-C2-O3 -54°; N1-C2-O3-H19 -53°; N1-C2-C4-C5 63°; C2-C4-C5-O6 -22°; C4-C5-O7-H22 178°; hydrogen bond N1-H···O6 2.23 Å | 3.77

N[C@@](O)(CC(F)(F)F)[C@@H]1CO1:

1: H12-N1-C2-O3 -49°; N1-C2-O3-H14 -73°; N1-C2-C4-C5 173°; C2-C4-C5-F6 57°; N1-C2-C9-C10 149°; hydrogen bond O3-H···O11 2.20 Å | 0.00
2: H12-N1-C2-O3 -53°; N1-C2-O3-H14 -71°; N1-C2-C4-C5 -69°; C2-C4-C5-F6 52°; N1-C2-C9-C10 152°; hydrogen bond O3-H···O11 2.22 Å | 0.49
3: H12-N1-C2-O3 -61°; N1-C2-O3-H14 -65°; N1-C2-C4-C5 68°; C2-C4-C5-F6 66°; N1-C2-C9-C10 153° | 1.58
4: H12-N1-C2-O3 -75°; N1-C2-O3-H14 -42°; N1-C2-C4-C5 67°; C2-C4-C5-F6 -175°; N1-C2-C9-C10 35° | 1.65
5: H12-N1-C2-O3 -163°; N1-C2-O3-H14 23°; N1-C2-C4-C5 71°; C2-C4-C5-F6 -171°; N1-C2-C9-C10 127° | 2.41